Heats of reaction (computed, gas phase, 298.15 K, from a machine-learned potential, ±3 kJ/mol)

| reaction | type | reaction enthalpy (kJ/mol) |
| --- | --- | --- |
| CC1CCCC(Br)O1 + ammonia (N) -> CC1CCCC(N)O1 + hydrogen bromide (Br) | exchange of bromine for amino | 5.2 |
| CC1CCCC(Br)O1 + hydrogen chloride (Cl) -> CC1CCCC(Cl)O1 + hydrogen bromide (Br) | exchange of bromine for chlorine | 7.6 |
| CC1CCCC(Br)O1 -> CC1CCC=CO1 + hydrogen bromide (Br) | loss of hydrogen bromide | 71.7 |
| CC1CCCC(Br)O1 + chlorine (ClCl) -> ClCC1CCCC(Br)O1 + hydrogen chloride (Cl) | chlorination of a saturated carbon | -113.1 |
| CC1CCCC(C(=O)O)O1 + chlorine (ClCl) -> CC1OC(C(=O)O)CCC1Cl + hydrogen chloride (Cl) | chlorination of a saturated carbon | -123.6 |
| CC1CCCC(C(=O)O)O1 + chlorine (ClCl) -> O=C(O)C1CCCC(CCl)O1 + hydrogen chloride (Cl) | chlorination of a saturated carbon | -111.9 |
| CC1CCCC(C(=O)O)O1 -> CC1CCCCO1 + carbon dioxide (O=C=O) | loss of carbon dioxide | -21.9 |
| CC1CCCC(C(=O)O)O1 + methanol (CO) -> COC(=O)C1CCCC(C)O1 + water (O) | esterification with methanol | -11.0 |